# Vibrations (calculated, isolated molecules, harmonic)

## C[C@@H]1Cc2ccccc2C[C@@H]1F, C11H13F

Vibrational wavenumbers, cm⁻¹: 64, 107, 178, 217, 244, 252, 262, 344, 390, 406, 440, 500, 525, 581, 611, 702, 721, 744, 755, 839, 869, 872, 904, 942, 958, 969, 998, 1010, 1055, 1065, 1092, 1118, 1145, 1157, 1174, 1210, 1212, 1247, 1250, 1282, 1316, 1330, 1346, 1365, 1386, 1397, 1417, 1422, 1468, 1482, 1491, 1505, 1512, 1533, 1630, 1656, 3019, 3030, 3033, 3037, 3060, 3078, 3085, 3112, 3121, 3165, 3168, 3190, 3205
Zero-point energy: 5.825 eV
Entropy at 298.15 K (vibrations below 60 cm^-1 counted as 60): 410.1 J/(mol K)
Rotational constants (GHz): 1.981, 0.674, 0.559

## C[C@@H]1Cc2ccccc2C[C@H]1F, C11H13F

Vibrational wavenumbers, cm⁻¹: 69, 100, 192, 223, 247, 261, 277, 335, 375, 383, 441, 492, 510, 537, 620, 636, 718, 756, 759, 819, 872, 881, 915, 949, 967, 976, 999, 1058, 1064, 1086, 1114, 1134, 1143, 1165, 1175, 1204, 1210, 1229, 1266, 1272, 1316, 1337, 1340, 1346, 1375, 1398, 1416, 1427, 1484, 1490, 1492, 1503, 1512, 1532, 1629, 1655, 3007, 3020, 3030, 3035, 3040, 3072, 3090, 3106, 3136, 3167, 3171, 3191, 3206
Zero-point energy: 5.824 eV
Entropy at 298.15 K (vibrations below 60 cm^-1 counted as 60): 410.5 J/(mol K)
Rotational constants (GHz): 2.034, 0.636, 0.496